## Deprotonation enthalpies (calculated, gas phase, 298.15 K, from a machine-learned potential, ±3 kJ/mol)

### COc1ccc(NC(=O)C23CCC2(C#CB(O)O)CCO3)nn1

| ion formed | atom | deprotonation enthalpy (kJ/mol) |
| --- | --- | --- |
| COc1ccc([N-]C(=O)C23CCC2(C#CB(O)O)CCO3)nn1 | N | 1437.5 |
| COc1ccc(NC(=O)C23CCC2(C#CB([O-])O)CCO3)nn1 | O | 1446.6 |

### COc1ccc(NC(=O)c2ccnnc2OC)cc1F

| ion formed | atom | deprotonation enthalpy (kJ/mol) |
| --- | --- | --- |
| COc1ccc([N-]C(=O)c2ccnnc2OC)cc1F | N | 1424.7 |